Interaction energies, calculated (gas phase, molecules kept rigid in the shapes that they have in contact, zero with the same shapes far apart, ±0.4 kJ/mol)

**FC(F)/C=C/Cl and CN, H···N**

{"distance_angstrom": 1.84, "interaction_energy_kj_per_mol": -9}
{"distance_angstrom": 2.04, "interaction_energy_kj_per_mol": -18}
{"distance_angstrom": 2.24, "interaction_energy_kj_per_mol": -20}
{"distance_angstrom": 2.44, "interaction_energy_kj_per_mol": -19}
{"distance_angstrom": 2.64, "interaction_energy_kj_per_mol": -16}
{"distance_angstrom": 2.94, "interaction_energy_kj_per_mol": -12}
{"distance_angstrom": 3.24, "interaction_energy_kj_per_mol": -9}
{"distance_angstrom": 3.74, "interaction_energy_kj_per_mol": -5}
{"distance_angstrom": 4.24, "interaction_energy_kj_per_mol": -3}
{"distance_angstrom": 5.24, "interaction_energy_kj_per_mol": -1}
{"distance_angstrom": 6.24, "interaction_energy_kj_per_mol": -1}
{"distance_angstrom": 8.24, "interaction_energy_kj_per_mol": 0}

**[OH-] and CF, O···C**

{"distance_angstrom": 2.25, "interaction_energy_kj_per_mol": -39}
{"distance_angstrom": 2.45, "interaction_energy_kj_per_mol": -55}
{"distance_angstrom": 2.65, "interaction_energy_kj_per_mol": -59}
{"distance_angstrom": 2.85, "interaction_energy_kj_per_mol": -57}
{"distance_angstrom": 3.05, "interaction_energy_kj_per_mol": -53}
{"distance_angstrom": 3.35, "interaction_energy_kj_per_mol": -45}
{"distance_angstrom": 3.65, "interaction_energy_kj_per_mol": -38}
{"distance_angstrom": 4.15, "interaction_energy_kj_per_mol": -29}
{"distance_angstrom": 4.65, "interaction_energy_kj_per_mol": -23}
{"distance_angstrom": 5.65, "interaction_energy_kj_per_mol": -15}
{"distance_angstrom": 6.65, "interaction_energy_kj_per_mol": -11}
{"distance_angstrom": 8.65, "interaction_energy_kj_per_mol": -6}